## Bond dissociation enthalpy by substituent (computed, gas phase, 298.15 K, machine-learned potential, ±1.6 kJ/mol)

substituent: molecule; product; bond dissociation enthalpy (kJ/mol)
- methoxy: COCC(O)O; COCC([O])O + [H]; 438
- benzyl: OC(O)CCc1ccccc1; [O]C(O)CCc1ccccc1 + [H]; 439
- cyclobutyl: OC(O)CC1CCC1; [O]C(O)CC1CCC1 + [H]; 440
- isopropyl: CC(C)CC(O)O; CC(C)CC([O])O + [H]; 440
- chloromethyl: OC(O)CCCl; [O]C(O)CCCl + [H]; 442
- trimethylsilyl: C[Si](C)(C)CC(O)O; C[Si](C)(C)CC([O])O + [H]; 442
- amino: NCC(O)O; NCC([O])O + [H]; 442
- cyclopropyl: OC(O)CC1CC1; [O]C(O)CC1CC1 + [H]; 442
- propargyl: C#CCCC(O)O; C#CCCC([O])O + [H]; 443
- H: CC(O)O; CC([O])O + [H]; 443
- cyanomethyl: N#CCCC(O)O; N#CCCC([O])O + [H]; 444
- carboxymethyl: O=C(O)CCC(O)O; [O]C(O)CCC(=O)O + [H]; 445
- isopropenyl: C=C(C)CC(O)O; C=C(C)CC([O])O + [H]; 445
- fluoromethyl: OC(O)CCF; [O]C(O)CCF + [H]; 445
- phenyl: OC(O)Cc1ccccc1; [O]C(O)Cc1ccccc1 + [H]; 446
- 4-aminophenyl: Nc1ccc(CC(O)O)cc1; Nc1ccc(CC([O])O)cc1 + [H]; 446
- 2-hydroxyethyl: OCCCC(O)O; [O]C(O)CCCO + [H]; 446
- 4-nitrophenyl: O=[N+]([O-])c1ccc(CC(O)O)cc1; [O]C(O)Cc1ccc([N+](=O)[O-])cc1 + [H]; 447
- 4-methylphenyl: Cc1ccc(CC(O)O)cc1; Cc1ccc(CC([O])O)cc1 + [H]; 447
- hydroxy: OCC(O)O; [O]C(O)CO + [H]; 447
- fluoro: OC(O)CF; [O]C(O)CF + [H]; 448
- trifluoromethyl: OC(O)CC(F)(F)F; [O]C(O)CC(F)(F)F + [H]; 448
- 4-cyanophenyl: N#Cc1ccc(CC(O)O)cc1; N#Cc1ccc(CC([O])O)cc1 + [H]; 448
- oxiranyl: OC(O)CC1CO1; [O]C(O)CC1CO1 + [H]; 449
- dimethylphosphino: CP(C)CC(O)O; CP(C)CC([O])O + [H]; 449
- methylsulfinyl: CS(=O)CC(O)O; CS(=O)CC([O])O + [H]; 449
- ethynyl: C#CCC(O)O; C#CCC([O])O + [H]; 449
- formyl: O=CCC(O)O; [O]C(O)CC=O + [H]; 450
- methoxymethyl: COCCC(O)O; COCCC([O])O + [H]; 450
- acetoxy: CC(=O)OCC(O)O; CC(=O)OCC([O])O + [H]; 451
- 2-oxopropyl: CC(=O)CCC(O)O; CC(=O)CCC([O])O + [H]; 452
- trifluoromethoxy: OC(O)COC(F)(F)F; [O]C(O)COC(F)(F)F + [H]; 452
- chloro: OC(O)CCl; [O]C(O)CCl + [H]; 452
- mercapto: OC(O)CS; [O]C(O)CS + [H]; 453
- bromo: OC(O)CBr; [O]C(O)CBr + [H]; 454
- methoxycarbonyl: COC(=O)CC(O)O; COC(=O)CC([O])O + [H]; 454
- carboxy: O=C(O)CC(O)O; [O]C(O)CC(=O)O + [H]; 454
- carbamoyl: NC(=O)CC(O)O; NC(=O)CC([O])O + [H]; 455
- methylsulfonyl: CS(=O)(=O)CC(O)O; CS(=O)(=O)CC([O])O + [H]; 457
- nitro: O=[N+]([O-])CC(O)O; [O]C(O)C[N+](=O)[O-] + [H]; 457